# Bond lengths and angles, computed (isolated molecules, atoms numbered as in the SMILES, hydrogens last)

## N#CC/C=N/CB(O)O

bond: length (Å)
N1#C2: 1.156
C2-C3: 1.464
C3-C4: 1.505
C4=N5: 1.264
N5-C6: 1.457
C6-B7: 1.583
B7-O8: 1.358
B7-O9: 1.358
C3-H10: 1.091
C3-H11: 1.088
C4-H12: 1.094
C6-H13: 1.094
C6-H14: 1.095
O8-H15: 0.960
O9-H16: 0.962

angle: value (degrees)
N1-C2-C3: 178.6
C2-C3-C4: 111.5
C3-C4-N5: 120.4
C4-N5-C6: 117.9
N5-C6-B7: 110.1
C6-B7-O8: 118.6
C6-B7-O9: 121.1
O8-B7-O9: 120.3

## CN[C@H]1CCC[C@](F)(S[C@H](O)c2nnsn2)N1

bond: length (Å)
C1-N2: 1.457
N2-C3: 1.439
C3-C4: 1.525
C4-C5: 1.524
C5-C6: 1.524
C6-C7: 1.521
C7-F8: 1.398
C7-S9: 1.811
S9-C10: 1.836
C10-O11: 1.386
C10-C12: 1.505
C12:N13: 1.370
N13:N14: 1.291
N14:S15: 1.658
S15:N16: 1.617
C7-N17: 1.446
N17-C3: 1.494
N16:C12: 1.314
C1-H18: 1.093
C1-H19: 1.088
C1-H20: 1.090
N2-H21: 1.011
C3-H22: 1.092
C4-H23: 1.088
C4-H24: 1.093
C5-H25: 1.091
C5-H26: 1.089
C6-H27: 1.089
C6-H28: 1.092
C10-H29: 1.090
O11-H30: 0.969
N17-H31: 1.014

angle: value (degrees)
C1-N2-C3: 113.9
N2-C3-C4: 110.7
N2-C3-N17: 113.7
C4-C3-N17: 111.6
C3-C4-C5: 111.7
C4-C5-C6: 110.0
C5-C6-C7: 110.4
C6-C7-F8: 106.5
C6-C7-S9: 108.1
C6-C7-N17: 115.6
F8-C7-S9: 109.9
F8-C7-N17: 106.2
S9-C7-N17: 110.4
C7-S9-C10: 101.6

## CN[C@H]1CCC[C@@](F)(S[C@@H](O)c2nnsn2)N1

bond: length (Å)
C1-N2: 1.456
N2-C3: 1.448
C3-C4: 1.522
C4-C5: 1.523
C5-C6: 1.524
C6-C7: 1.513
C7-F8: 1.419
C7-S9: 1.831
S9-C10: 1.823
C10-O11: 1.402
C10-C12: 1.498
C12:N13: 1.368
N13:N14: 1.294
N14:S15: 1.655
S15:N16: 1.612
C7-N17: 1.408
N17-C3: 1.465
N16:C12: 1.317
C1-H18: 1.095
C1-H19: 1.088
C1-H20: 1.089
N2-H21: 1.014
C3-H22: 1.098
C4-H23: 1.090
C4-H24: 1.094
C5-H25: 1.092
C5-H26: 1.090
C6-H27: 1.089
C6-H28: 1.089
C10-H29: 1.093
O11-H30: 0.961
N17-H31: 1.013

angle: value (degrees)
C1-N2-C3: 113.7
N2-C3-C4: 115.6
N2-C3-N17: 105.8
C4-C3-N17: 109.0
C3-C4-C5: 110.4
C4-C5-C6: 109.6
C5-C6-C7: 110.3
C6-C7-F8: 107.1
C6-C7-S9: 114.7
C6-C7-N17: 112.8
F8-C7-S9: 100.4
F8-C7-N17: 111.1
S9-C7-N17: 110.0
C7-S9-C10: 104.4

## N[C@H]1O[C@H]1C(F)F

bond: length (Å)
N1-C2: 1.400
C2-O3: 1.455
O3-C4: 1.426
C4-C5: 1.502
C5-F6: 1.357
C5-F7: 1.357
C4-C2: 1.458
N1-H8: 1.007
N1-H9: 1.008
C2-H10: 1.083
C4-H11: 1.086
C5-H12: 1.090

angle: value (degrees)
N1-C2-O3: 121.6
N1-C2-C4: 125.2
O3-C2-C4: 58.6
C2-O3-C4: 60.8
O3-C4-C5: 115.9
O3-C4-C2: 60.6
C5-C4-C2: 125.4
C4-C5-F6: 108.7
C4-C5-F7: 112.7
F6-C5-F7: 107.5